Isomers of C8H18O3, calculated (isolated molecules, 298.15 K, from a machine-learned potential, ±0.5 kcal/mol)

isomer: ΔH relative to the lowest isomer listed (kcal/mol)
COC(CC(C)C)(OC)OC: 5.2
CCC(CCCO)(OC)OC: 3.8
COC(CCO)(OC)C(C)C: 3.5
CC(C)(C)COCOCCO: 0.0